Computed bond dissociation enthalpy by substituent (isolated molecules, 298.15 K, machine-learned potential, ±0.018 eV)

| substituent | molecule | product | bond dissociation enthalpy (eV) |
| --- | --- | --- | --- |
| aminomethyl | NCC(N)CF | [NH]C(CN)CF + [H] | 4.372 |
| H | NCCF | [NH]CCF + [H] | 4.378 |
| allyl | C=CCC(N)CF | C=CCC([NH])CF + [H] | 4.399 |
| cyanomethyl | N#CCC(N)CF | N#CCC([NH])CF + [H] | 4.414 |
| ethynyl | C#CC(N)CF | C#CC([NH])CF + [H] | 4.438 |
| 2-oxopropyl | CC(=O)CC(N)CF | CC(=O)CC([NH])CF + [H] | 4.453 |